## Computed conformers (isolated molecules, atoms numbered as in the SMILES, hydrogens last, machine-learned potential, ±0.1 kcal/mol)

### CS[C@@H]1CCC[C@@H](C#N)O1

conformer  shape                                                   ΔE (kcal/mol)
1          C1-S2-C3-C4 -176°; S2 on C3 axial; C8 on C7 equatorial  0.00
2          C1-S2-C3-C4 -172°; S2 on C3 equatorial; C8 on C7 axial  0.27
3          C1-S2-C3-C4 59°; S2 on C3 equatorial; C8 on C7 axial    1.60
4          C1-S2-C3-C4 -77°; S2 on C3 equatorial; C8 on C7 axial   3.43
5          C1-S2-C3-C4 -75°; S2 on C3 axial; C8 on C7 equatorial   4.04

### C=Cc1cccc2cc(F)[nH]c12

conformer  shape              ΔE (kcal/mol)
1          C1-C2-C3-C4 -154°  0.00
2          C1-C2-C3-C4 29°    0.64

### O=[N+]([O-])C(=S)CO

conformer  shape                                                                                ΔE (kcal/mol)
1          O1-N2-C4-S5 -21°; N2-C4-C6-O7 -170°; C4-C6-O7-H10 -25°                               0.00
2          O1-N2-C4-S5 38°; N2-C4-C6-O7 43°; C4-C6-O7-H10 -76°; hydrogen bond O7-H···O3 2.24 Å  0.30

### COc1ccc([C@H]2C=C[C@@H](O)C=C2)cc1

conformer  shape                                                   ΔE (kcal/mol)
1          C1-O2-C3-C4 1°; C5-C6-C7-C8 117°; C9-C10-O11-H25 63°    0.00
2          C1-O2-C3-C4 178°; C5-C6-C7-C8 -68°; C9-C10-O11-H25 61°  0.04
3          C1-O2-C3-C4 -1°; C5-C6-C7-C8 -62°; C9-C10-O11-H25 63°   0.14
4          C1-O2-C3-C4 179°; C5-C6-C7-C8 106°; C9-C10-O11-H25 61°  0.15

### COc1ccc([C@H]2C=C[C@H](O)C=C2)cc1

conformer  shape                                                     ΔE (kcal/mol)
1          C1-O2-C3-C4 0°; C5-C6-C7-C8 117°; C9-C10-O11-H25 -62°     0.00
2          C1-O2-C3-C4 -180°; C5-C6-C7-C8 117°; C9-C10-O11-H25 -62°  0.11
3          C1-O2-C3-C4 0°; C5-C6-C7-C8 -52°; C9-C10-O11-H25 -61°     0.16

### O=C(CC[C@H]1CC[C@H](CO)CC1)NC1CCCCCC1

conformer  shape                                                                                                                                 ΔE (kcal/mol)
1          O1-C2-C3-C4 -24°; C2-C3-C4-C5 172°; C3-C4-C5-C6 65°; C7-C8-C9-O10 177°; C8-C9-O10-H33 -65°; C4 on C5 equatorial; C9 on C8 equatorial  0.00
2          O1-C2-C3-C4 37°; C2-C3-C4-C5 82°; C3-C4-C5-C6 178°; C7-C8-C9-O10 175°; C8-C9-O10-H33 64°; C4 on C5 equatorial; C9 on C8 equatorial    0.04
3          O1-C2-C3-C4 39°; C2-C3-C4-C5 -179°; C3-C4-C5-C6 64°; C7-C8-C9-O10 -61°; C8-C9-O10-H33 -70°; C4 on C5 equatorial; C9 on C8 equatorial  0.14
4          O1-C2-C3-C4 90°; C2-C3-C4-C5 -55°; C3-C4-C5-C6 177°; C7-C8-C9-O10 60°; C8-C9-O10-H33 64°; C4 on C5 equatorial; C9 on C8 equatorial    0.39
5          O1-C2-C3-C4 -115°; C2-C3-C4-C5 51°; C3-C4-C5-C6 60°; C7-C8-C9-O10 62°; C8-C9-O10-H33 -178°; C4 on C5 equatorial; C9 on C8 equatorial  0.70